**Calculated geometry (isolated molecules, Å, at the energy minimum)**

41
C16H17N6PS
N 0.005 0.337 -3.198
H -3.653 -3.605 4.718
H 0.172 3.571 -2.266
N 1.192 1.212 -1.412
P 2.330 2.450 -1.006
H 4.728 2.342 -1.127
H 3.200 2.998 1.147
H -1.333 3.753 -4.261
C -0.107 2.710 -2.852
C 0.147 -0.810 -0.427
C 0.360 1.423 -2.514
C -2.408 -2.601 3.244
C -0.645 -2.432 1.194
H 4.086 0.703 -0.948
C -2.639 -0.227 3.476
N -0.808 0.436 -4.257
H 3.994 1.538 -2.515
H -1.895 1.629 -5.493
H 2.648 1.316 1.174
H 1.473 2.640 1.252
H 1.374 -2.312 0.546
H 1.725 -0.781 -1.860
C -1.130 -1.251 1.732
H -2.409 0.789 3.178
N -3.837 -1.597 4.909
H 0.279 -2.967 -0.677
C -1.857 -3.738 2.617
H 2.179 -0.195 -0.252
C 2.415 2.318 0.813
H -0.640 -0.822 -1.178
S -0.488 0.191 0.982
C 3.930 1.666 -1.435
C 1.398 -0.179 -1.010
C 0.372 -2.222 0.111
C -2.042 -1.324 2.799
C -3.329 -2.650 4.323
N -0.993 -3.661 1.621
N -3.482 -0.348 4.468
C -0.929 2.804 -3.942
H -2.135 -4.730 2.952
C -1.251 1.625 -4.626
SMILES: CP(C)N(C[C@H]1Cc2ncc3cnncc3c2S1)c1cccnn1

44
C12H24N3O4P
H 2.057 3.449 1.141
O 0.104 -1.140 -3.889
C 2.192 -2.126 -2.008
H 2.613 -2.960 -0.195
H 0.811 -1.509 2.246
H -3.746 1.932 -0.243
H -2.330 0.276 3.172
H 1.064 -1.102 -4.014
H -0.887 -2.976 -0.628
H 0.463 -4.053 -1.019
H -3.823 0.592 2.285
C 0.429 -0.598 -1.082
H 2.028 -0.611 0.330
C 0.232 3.950 0.915
H -2.210 2.359 -0.999
H -0.701 -1.508 1.313
C 0.705 -1.998 -1.658
H -1.158 -2.174 -2.713
C 0.947 -0.473 0.355
C 0.209 -3.054 -0.664
N 2.986 -2.736 -1.109
H -0.340 4.862 1.085
C -2.711 2.212 -0.043
H -0.651 -0.445 -1.111
H -1.280 3.105 2.204
H 0.496 -3.620 1.268
N -0.378 1.511 1.237
H -2.707 3.149 0.514
P -1.923 0.824 0.849
H -2.846 1.948 2.864
O 1.578 4.287 1.144
N 0.797 -2.867 0.664
H 0.065 3.641 -0.123
C -0.095 -2.174 -2.960
O 2.625 -1.687 -3.070
C -0.286 2.848 1.850
C 0.832 0.928 0.941
H 0.886 0.157 -1.720
H 0.150 -3.151 -3.395
O 1.871 1.542 1.160
C -2.802 0.941 2.450
H 3.972 -2.761 -1.301
C 0.390 -1.586 1.243
H 0.373 2.795 2.716
SMILES: CP(C)N(CCO)C(=O)[C@H]1CNC[C@](CO)(C(N)=O)C1

44
C12H24N3O4P
C -3.721 0.704 -1.261
C -0.031 -0.385 -1.181
H 1.575 -3.117 2.280
H 3.177 0.476 4.182
N 2.522 -2.891 2.547
C -1.132 0.350 -3.182
P -2.093 1.372 -0.755
H 2.286 -0.070 0.161
H -2.890 3.580 -1.224
H -1.777 -0.922 1.112
H -1.168 3.455 -1.584
H -0.978 -2.307 2.776
O 2.435 1.034 3.922
H -1.063 -0.695 -3.482
N -0.238 -1.925 2.204
H 0.935 0.798 -3.552
H -3.890 0.732 -2.338
N -1.010 0.428 -1.724
C 2.290 0.815 2.535
C 0.157 -0.387 0.324
C 1.596 -0.733 0.686
C 1.807 -0.595 2.211
H -0.952 -2.246 0.268
C 2.859 -1.591 2.697
C -2.127 2.948 -1.681
H -2.368 2.825 -2.737
H 3.229 0.999 2.009
C -0.807 -1.409 0.953
H 0.132 0.201 -5.567
C 0.475 -0.879 2.936
H -0.084 0.602 0.713
H -4.491 1.304 -0.775
O -0.180 1.064 -5.290
H -0.133 2.204 -3.629
H 0.660 -1.217 3.953
C -0.043 1.149 -3.882
H -3.818 -0.322 -0.908
O 3.921 -1.236 3.192
H -2.106 0.730 -3.483
H 1.816 -1.742 0.344
H -0.101 0.053 3.007
H 1.551 1.535 2.179
O 0.648 -1.103 -1.896
H 3.130 -3.585 2.942
SMILES: CP(C)N(CCO)C(=O)[C@H]1CNC[C@@](CO)(C(N)=O)C1

27
C6H12FN4O2PS
H -1.799 -0.319 -3.958
H -2.461 -0.537 1.530
O 0.377 -2.072 -3.420
H 2.285 -1.462 -2.267
H 1.810 0.256 2.928
C -1.821 -0.588 0.656
N 2.622 -0.667 -0.422
H 0.916 1.065 4.243
P -0.438 1.029 2.282
N -0.517 -0.157 1.000
C 0.549 -0.982 -1.158
H 0.628 3.168 2.265
C 0.487 2.399 1.505
C -1.161 -0.008 -3.133
N 1.811 -0.294 0.537
H -0.333 0.593 -3.495
C 0.521 -0.472 0.140
H -0.111 2.826 0.701
H -1.738 0.504 -2.370
S -0.517 -1.497 -2.454
C 0.842 0.368 3.406
H -1.812 -1.577 0.209
N 1.881 -1.075 -1.427
F -2.397 0.268 -0.302
H 0.510 -0.592 3.799
O -1.595 -2.267 -1.923
H 1.460 2.089 1.128
SMILES: CP(C)N(CF)c1nn[nH]c1S(C)(=O)=O

36
C13H17N2O2PS
C -0.627 -0.466 1.133
P -0.974 0.859 -2.372
N -0.101 0.833 -0.889
H 0.568 2.185 0.583
H 0.888 -0.008 -3.643
H -0.861 -2.709 3.705
H -2.132 -1.120 -1.479
C -0.382 -1.628 1.899
H 1.522 -1.221 -1.383
N 1.183 -2.453 0.257
C 3.228 1.229 0.318
H -2.461 -1.011 4.515
C -1.557 0.490 1.609
H 2.914 0.190 0.355
C 0.537 -2.582 1.392
C -0.128 -0.351 -3.453
C -2.423 -0.164 -1.917
C 0.601 2.012 -0.496
O 2.733 3.459 -0.900
H 4.279 1.301 0.046
C -1.945 -0.871 3.576
C 0.087 -0.327 -0.091
S 2.355 2.075 -0.966
H -0.109 -1.356 -3.031
H 0.196 2.885 -1.011
C -2.197 0.287 2.806
H 3.049 1.736 1.262
H -2.908 1.018 3.165
C -1.056 -1.814 3.129
O 2.519 1.328 -2.182
H -0.670 -0.380 -4.400
H -2.991 -0.360 -2.827
H -1.762 1.367 1.012
H 0.733 -3.480 1.968
C 0.955 -1.325 -0.468
H -3.065 0.373 -1.221
SMILES: CP(C)N(CS(C)(=O)=O)c1cncc2ccccc12

29
C7H11F2N8P
F 2.444 -0.935 0.193
C 0.756 0.277 -0.863
C 1.519 0.930 -1.909
N 0.155 -1.993 1.175
H -2.222 -1.261 2.004
P -0.407 0.315 2.479
N 0.974 1.272 -3.073
H 0.723 -0.556 4.436
H -2.339 0.208 1.007
N 0.583 -0.672 1.452
F 1.976 1.039 0.979
H -1.080 1.526 -5.065
H -2.786 0.265 2.717
C -0.313 0.936 -3.160
C -1.054 0.301 -2.170
C -0.270 -0.677 4.006
N -2.418 0.604 -3.801
N 2.838 1.191 -1.749
N -2.339 0.118 -2.608
C -2.100 -0.179 1.995
C 1.401 -0.083 0.467
H 3.247 1.171 -0.834
H -1.006 -0.316 4.724
H -0.348 -2.008 0.294
N -0.512 -0.035 -0.994
H -0.456 -1.731 3.798
N -1.199 1.108 -4.160
H 3.262 1.773 -2.447
H 0.970 -2.586 1.109
SMILES: CP(C)N(N)C(F)(F)c1nc2nn[nH]c2nc1N